Geometry and vibrations, computed (isolated molecules, Å, at the energy minimum)

**CC(=O)c1nc(C=O)cc(S(C)(=O)=O)n1, C8H8N2O4S**

23
C8H8N2O4S
C 3.3166 -1.5534 -0.0922
C 1.9961 -1.3793 -0.7821
O 1.7315 -1.8687 -1.8529
C 0.9593 -0.5257 -0.0733
N 1.3508 0.1338 1.0159
C 0.4392 0.9130 1.6052
C 0.9015 1.6562 2.8190
O 0.1866 2.4103 3.4286
C -0.8581 1.0387 1.1304
C -1.1473 0.2737 0.0097
S -2.8199 0.2561 -0.6356
C -2.5794 0.0595 -2.3664
O -3.3663 1.5523 -0.3697
O -3.4509 -0.9171 -0.1161
N -0.2657 -0.5002 -0.6041
H 3.1695 -1.9808 0.8988
H 3.7916 -0.5844 0.0533
H 3.9456 -2.1988 -0.6958
H 1.9450 1.4562 3.1053
H -1.5835 1.6855 1.6008
H -2.0289 -0.8584 -2.5447
H -2.0497 0.9256 -2.7516
H -3.5833 0.0061 -2.7824

Harmonic vibrations (cm^-1): 22, 31, 77, 99, 105, 133, 149, 153, 190, 213, 224, 270, 284, 311, 351, 382, 423, 462, 503, 530, 542, 583, 622, 664, 697, 775, 797, 849, 928, 937, 975, 980, 992, 1006, 1019, 1046, 1126, 1180, 1191, 1230, 1339, 1353, 1365, 1386, 1392, 1416, 1437, 1452, 1463, 1468, 1476, 1589, 1610, 1772, 1781, 2993, 3057, 3066, 3129, 3171, 3174, 3190, 3227
Zero-point energy: 100.6 kcal/mol
Entropy at 298.15 K (vibrations below 60 cm^-1 counted as 60): 512.4 J/(mol K)
Rotational constants (GHz): 0.645, 0.440, 0.277

**N#Cc1cnoc1[C@H](NO)O[C@@H]1CNCC[C@@H]1NN, C10H16N6O3**

35
C10H16N6O3
N -1.6489 2.2896 -3.7937
C -0.7511 1.6093 -3.5238
C 0.3480 0.7560 -3.2516
C 1.6435 0.7930 -3.8437
N 2.3996 -0.1746 -3.4096
O 1.6074 -0.8913 -2.5094
C 0.4027 -0.3254 -2.4224
C -0.5628 -0.9593 -1.4597
N -1.8252 -0.2377 -1.5154
O -2.5192 -0.7153 -2.6683
O -0.0649 -0.9667 -0.1540
C 0.0770 0.3278 0.4752
C 1.5401 0.7594 0.4927
N 2.4050 -0.0940 1.2877
C 1.9040 -0.2335 2.6486
C 0.4606 -0.7312 2.7139
C -0.4663 0.1617 1.8878
N -1.8457 -0.3214 1.8034
N -2.5825 -0.2374 3.0228
H 2.0331 1.4931 -4.5630
H -0.6868 -2.0096 -1.7374
H -2.3739 -0.5308 -0.7109
H -2.7455 0.0977 -3.1327
H -0.5339 1.0550 -0.0604
H 1.9318 0.8114 -0.5226
H 1.5839 1.7717 0.9065
H 2.4586 -1.0058 0.8493
H 2.5651 -0.9037 3.1964
H 1.9745 0.7480 3.1267
H 0.1265 -0.7728 3.7535
H 0.4117 -1.7465 2.3111
H -0.5052 1.1598 2.3352
H -1.8184 -1.3036 1.5604
H -1.9776 -0.3692 3.8281
H -2.9652 0.6961 3.0791

Harmonic vibrations (cm^-1): 27, 30, 42, 83, 107, 117, 119, 153, 158, 171, 189, 219, 236, 266, 286, 298, 327, 371, 377, 425, 452, 462, 478, 502, 532, 548, 564, 608, 628, 646, 672, 706, 780, 812, 831, 844, 867, 902, 911, 920, 944, 947, 960, 972, 988, 1021, 1048, 1063, 1106, 1117, 1123, 1148, 1152, 1184, 1189, 1194, 1206, 1230, 1252, 1254, 1295, 1324, 1333, 1344, 1355, 1364, 1370, 1382, 1385, 1399, 1405, 1415, 1425, 1478, 1481, 1482, 1496, 1503, 1505, 1526, 1652, 1679, 2292, 3022, 3024, 3026, 3032, 3043, 3074, 3080, 3096, 3100, 3261, 3447, 3472, 3515, 3516, 3570, 3778
Zero-point energy: 179.7 kcal/mol
Entropy at 298.15 K (vibrations below 60 cm^-1 counted as 60): 564.3 J/(mol K)
Rotational constants (GHz): 0.569, 0.285, 0.220

**COc1cncc(C(=O)OCNC(=O)c2ncccn2)n1, C12H11N5O4**

32
C12H11N5O4
C 3.5254 -1.9003 -2.7466
O 3.2940 -0.8276 -3.6642
C 2.1187 -0.2014 -3.5422
C 1.8712 0.8721 -4.4257
N 0.7463 1.5552 -4.3773
C -0.1513 1.1770 -3.4470
C 0.1020 0.1212 -2.5950
C -0.9317 -0.2595 -1.5869
O -1.9738 0.3398 -1.4546
O -0.5787 -1.3193 -0.8597
C -1.5631 -1.7102 0.1213
N -1.6633 -0.7843 1.1894
C -0.8988 -0.9206 2.3095
O -0.1642 -1.8579 2.5261
C -1.0681 0.2223 3.2923
N -0.4101 0.1161 4.4430
C -0.5650 1.1292 5.2943
C -1.3591 2.2307 5.0060
C -1.9954 2.2335 3.7753
N -1.8562 1.2294 2.9090
N 1.2481 -0.5814 -2.6370
H 3.4851 -1.5405 -1.7213
H 4.5149 -2.2708 -2.9868
H 2.7787 -2.6800 -2.8752
H 2.6141 1.1477 -5.1617
H -1.0796 1.7236 -3.3877
H -2.5222 -1.8095 -0.3769
H -1.1995 -2.6558 0.5044
H -2.1782 0.0727 1.0684
H -0.0342 1.0513 6.2341
H -1.4749 3.0446 5.7047
H -2.6313 3.0529 3.4680

Harmonic vibrations (cm^-1): 14, 19, 26, 49, 64, 98, 102, 114, 150, 168, 176, 190, 238, 242, 254, 327, 359, 386, 403, 430, 451, 464, 473, 492, 565, 598, 632, 637, 648, 683, 713, 723, 755, 800, 811, 818, 848, 856, 915, 944, 962, 992, 1005, 1010, 1014, 1022, 1060, 1072, 1100, 1118, 1148, 1157, 1177, 1184, 1210, 1220, 1230, 1249, 1296, 1316, 1325, 1348, 1375, 1435, 1448, 1453, 1469, 1471, 1488, 1495, 1500, 1510, 1551, 1596, 1610, 1622, 1631, 1767, 1780, 3060, 3114, 3141, 3179, 3182, 3187, 3192, 3193, 3223, 3225, 3616
Zero-point energy: 149.2 kcal/mol
Entropy at 298.15 K (vibrations below 60 cm^-1 counted as 60): 581.7 J/(mol K)
Rotational constants (GHz): 0.584, 0.134, 0.128

**FC(F)CSCCl, C3H5ClF2S**

12
C3H5ClF2S
F 1.6600 0.6489 -0.1812
C 1.2374 0.1405 1.0083
F 1.6098 1.0255 1.9689
C -0.2619 -0.0009 1.0173
S -0.8673 -1.2626 -0.1145
C -0.8441 -0.3654 -1.6601
Cl -2.0074 0.9893 -1.7240
H 1.7655 -0.7962 1.1774
H -0.7264 0.9582 0.7900
H -0.5727 -0.3094 2.0137
H 0.1347 0.0488 -1.8668
H -1.1277 -1.0766 -2.4291

Harmonic vibrations (cm^-1): 46, 62, 150, 208, 233, 326, 384, 460, 568, 691, 750, 800, 832, 900, 1035, 1098, 1153, 1184, 1235, 1260, 1285, 1389, 1426, 1456, 1460, 3073, 3109, 3112, 3139, 3190
Zero-point energy: 51.5 kcal/mol
Entropy at 298.15 K (vibrations below 60 cm^-1 counted as 60): 379.4 J/(mol K)
Rotational constants (GHz): 2.843, 0.951, 0.846

**Nc1cc(/C=N\O)nc(NC(=O)Nc2cnns2)c1, C9H9N7O2S**

28
C9H9N7O2S
N -3.5312 2.2753 -1.3424
C -2.4680 1.5222 -0.9141
C -2.5265 0.1191 -0.9866
C -1.4216 -0.6110 -0.5942
C -1.3224 -2.0790 -0.6090
N -2.1576 -2.9998 -0.9145
O -3.4041 -2.5215 -1.3129
N -0.2801 -0.0359 -0.1453
C -0.2376 1.2880 -0.0829
N 0.9228 1.9013 0.3745
C 2.1250 1.3756 0.8261
O 3.0193 2.1160 1.1910
N 2.2219 0.0191 0.8293
C 3.3645 -0.6244 1.2543
C 3.5638 -1.9831 1.2855
N 4.7842 -2.3549 1.7539
N 5.5373 -1.3631 2.0856
S 4.7799 0.1195 1.8382
C -1.3026 2.1136 -0.4525
H -3.5748 3.2305 -1.0376
H -4.4211 1.8145 -1.3988
H -3.4117 -0.3757 -1.3450
H -0.3628 -2.4721 -0.2997
H -3.8796 -3.3353 -1.4944
H 0.9293 2.9065 0.3995
H 1.4084 -0.4972 0.4961
H 2.8574 -2.7376 0.9799
H -1.2119 3.1893 -0.3840

Harmonic vibrations (cm^-1): 23, 28, 44, 57, 96, 102, 138, 153, 188, 210, 213, 246, 289, 311, 348, 387, 408, 409, 437, 442, 497, 505, 539, 547, 549, 563, 644, 648, 653, 676, 724, 725, 748, 750, 768, 778, 823, 835, 841, 867, 897, 920, 938, 999, 1006, 1039, 1073, 1119, 1134, 1207, 1229, 1253, 1290, 1317, 1340, 1343, 1348, 1388, 1418, 1448, 1502, 1525, 1538, 1608, 1634, 1657, 1676, 1694, 1763, 3185, 3188, 3236, 3262, 3373, 3599, 3640, 3713, 3836
Zero-point energy: 125.1 kcal/mol
Entropy at 298.15 K (vibrations below 60 cm^-1 counted as 60): 553.9 J/(mol K)
Rotational constants (GHz): 0.624, 0.172, 0.135

**CN[C@H]1CO[C@H](/N=C/N(C(F)F)[C@H]2CCCN2)C1, C11H20F2N4O**

38
C11H20F2N4O
C 3.5663 3.9679 1.4691
N 2.3572 3.9898 0.6650
C 1.3793 2.9795 1.0415
C 0.1664 3.0910 0.1370
O 0.5649 2.4130 -1.0540
C 1.3092 1.2590 -0.6699
N 0.5803 0.0100 -0.7301
C -0.6071 0.0410 -1.1827
N -1.3497 -1.1146 -1.3312
C -2.7431 -0.9902 -1.4151
F -3.0837 -0.0823 -2.3611
F -3.2914 -0.5081 -0.2464
C -0.7694 -2.3745 -0.8381
C -0.8682 -2.5501 0.6874
C -1.9989 -3.5603 0.8693
C -1.7987 -4.4662 -0.3357
N -1.4893 -3.5074 -1.3997
C 1.7896 1.5229 0.7702
H 4.2561 4.7236 1.0997
H 4.0907 3.0043 1.4810
H 3.3134 4.2221 2.4985
H 2.5834 3.8810 -0.3157
H 1.1232 3.1364 2.0900
H -0.7058 2.6044 0.5859
H -0.0750 4.1169 -0.1257
H 2.1368 1.1792 -1.3750
H -1.1063 0.9505 -1.5041
H -3.1953 -1.9495 -1.6329
H 0.2715 -2.3273 -1.1492
H -1.0308 -1.6005 1.1898
H 0.0684 -2.9713 1.0539
H -2.9697 -3.0673 0.8094
H -1.9442 -4.0970 1.8134
H -2.6838 -5.0459 -0.5921
H -0.9738 -5.1621 -0.1444
H -1.0057 -3.9167 -2.1830
H 1.2740 0.8397 1.4438
H 2.8592 1.3590 0.8810

Harmonic vibrations (cm^-1): 22, 29, 41, 59, 64, 75, 79, 112, 126, 143, 199, 224, 249, 261, 285, 316, 319, 368, 381, 439, 480, 508, 530, 562, 582, 638, 668, 696, 718, 753, 778, 832, 856, 876, 900, 903, 916, 923, 943, 958, 970, 975, 997, 1015, 1022, 1060, 1070, 1076, 1094, 1099, 1103, 1127, 1149, 1158, 1174, 1178, 1188, 1219, 1232, 1249, 1266, 1269, 1284, 1293, 1304, 1317, 1329, 1344, 1351, 1364, 1377, 1387, 1390, 1397, 1401, 1452, 1453, 1461, 1464, 1486, 1491, 1497, 1506, 1506, 1516, 1528, 1536, 1711, 2978, 2992, 3011, 3060, 3065, 3065, 3067, 3070, 3078, 3092, 3098, 3122, 3124, 3127, 3136, 3136, 3148, 3188, 3523, 3586
Zero-point energy: 204.9 kcal/mol
Entropy at 298.15 K (vibrations below 60 cm^-1 counted as 60): 576.6 J/(mol K)
Rotational constants (GHz): 0.821, 0.194, 0.174